Calculated reaction enthalpies from bond strengths (gas phase, 298.15 K, bond dissociation enthalpies in kcal/mol, from a machine-learned potential, ±0.4 kcal/mol)

NC(O)CO + hydrogen peroxide (OO) → hydroxylamine (NO) + OCC(O)O: ΔH -25.5 kcal/mol
  broken: N-C in NC(O)CO 88.2, O-O in hydrogen peroxide (OO) 50.1
  formed: N-O in hydroxylamine (NO) 63.6, C-O in OCC(O)O 100.2